# Enthalpies of isomers (calculated, isolated molecules, 298.15 K)

## C10H16N4 (±3 kJ/mol)

isomer: enthalpy above the lowest of these (kJ/mol)
C[C@@H](c1ncncn1)[C@H]1CCCNC1: 0.0
C(=N\Cc1nc[nH]n1)/C1CCCCC1: 43.1
CN[C@@H]1CC[C@@H](C#N)[C@](C)(C#N)NC1: 84.1
CCN1Cc2ccnnc2[C@@H](CN)C1: 113.9
Cc1ncc(/N=C/[C@@H]2C[C@@H]2N(C)C)[nH]1: 143.2

## C6H8O4 (±1.9 kJ/mol)

COC(=O)CC(C=O)C=O: 0.0
O=C[C@@H](C[C@H]1CO1)C(=O)O: 55.1

## C12H13NO2 (±1 kJ/mol)

C=C(/C=C/c1ccc(N)cc1)CC(=O)O: 0.0
C=C(/C=C\c1ccc(N)cc1)CC(=O)O: 20.2

## C10H19P (±0.9 kJ/mol)

CP(C)[C@@H]1CC[C@@H]2CCC[C@@H]21: 0.0
CP(C)[C@@H]1CC[C@H]2CCC[C@H]21: 0.2
CP(C)[C@@H]1CC[C@@H]2CCC[C@H]21: 30.8
CP(C)[C@@H]1CC[C@H]2CCC[C@@H]21: 35.6

## C13H16S (±3 kJ/mol)

Cc1ccc([C@@H]2C=CCC[C@H]2S)cc1: 0.0
S[C@@H]1C=CCC[C@@H]1Cc1ccccc1: 7.7
CS[C@@H]1C=CCC[C@@H]1c1ccccc1: 18.7
CS[C@@H]1CCC=C[C@H]1c1ccccc1: 19.6
CC(C)[C@H]1C=C[C@@H](c2cccs2)C=C1: 76.4

## C9H8BrF3 (±2 kJ/mol)

FC(F)(F)CCc1cccc(Br)c1: 0.0
C[C@@H](Br)c1ccc(C(F)(F)F)cc1: 3.0
FC(F)(F)c1ccc(CCBr)cc1: 7.9
FC(F)(F)c1cccc(CCBr)c1: 8.1
Fc1ccc([C@@H](Br)CC(F)F)cc1: 50.6
Fc1ccc(C[C@@H](Br)C(F)F)cc1: 57.5

## C13H17ClO (±1 kJ/mol)

OCC[C@@H]1CC[C@@H](c2ccc(Cl)cc2)C1: 0.0
OCC[C@@H]1CC[C@H](c2ccc(Cl)cc2)C1: 1.7

## C7H13NO (±1.7 kJ/mol)

CC(=O)NCCC1CC1: 0.0
C=C(C)C[C@@H](N)C(C)=O: 12.3
CC(=O)N(C)CC1CC1: 28.9
N[C@@H]1CO[C@@H](C2CC2)C1: 88.0
C1CO[C@@H](C2CC2)CN1: 103.5
C[C@@H]1CC[C@H](/C=N/O)C1: 106.0
O/N=C/CC1CCCC1: 114.6
C=C(C)[C@@H](N)C[C@@H]1CO1: 133.0